Geometry and vibrations (calculated, gas phase, Å, at the energy minimum):

**O=C(O)C[C@@H]1C=C(Cc2ccccc2)C1, C13H14O2**

Harmonic vibrations (cm^-1): 16, 27, 36, 48, 73, 98, 175, 209, 286, 322, 343, 362, 395, 410, 487, 490, 532, 585, 629, 629, 660, 706, 714, 780, 801, 830, 838, 858, 893, 912, 927, 934, 964, 986, 990, 1004, 1019, 1035, 1050, 1077, 1102, 1128, 1151, 1168, 1172, 1198, 1199, 1211, 1228, 1232, 1238, 1272, 1305, 1333, 1361, 1365, 1380, 1423, 1461, 1478, 1480, 1488, 1534, 1633, 1654, 1677, 1816, 3023, 3044, 3048, 3060, 3069, 3089, 3106, 3170, 3172, 3186, 3192, 3195, 3207, 3771
Zero-point energy: 629 kJ/mol
Entropy at 298.15 K (vibrations below 60 cm^-1 counted as 60): 495.5 J/(mol K)
Rotational constants (GHz): 1.743, 0.224, 0.215

29
C13H14O2
O 3.245 2.120 -2.950
C 2.953 2.670 -1.921
O 3.684 3.686 -1.411
C 1.776 2.341 -1.047
C 0.950 1.196 -1.592
C -0.111 0.646 -0.658
C 0.453 -0.568 -0.575
C 0.107 -1.832 0.139
C -1.129 -1.681 0.981
C -2.394 -1.875 0.429
C -3.541 -1.682 1.192
C -3.435 -1.289 2.522
C -2.178 -1.092 3.082
C -1.035 -1.285 2.315
C 1.605 -0.218 -1.497
H 4.412 3.830 -2.029
H 2.154 2.102 -0.050
H 1.180 3.249 -0.936
H 0.598 1.431 -2.597
H -1.000 1.081 -0.220
H -0.030 -2.631 -0.596
H 0.953 -2.132 0.762
H -2.480 -2.181 -0.606
H -4.514 -1.840 0.750
H -4.325 -1.140 3.117
H -2.087 -0.790 4.117
H -0.057 -1.129 2.753
H 1.651 -0.766 -2.437
H 2.595 -0.222 -1.037

**NNc1ccc2cc(S)c(/C=N/[C@@H]3C[C@@H]4CCC[C@@H]43)cc2c1, C18H21N3S**

Harmonic vibrations (cm^-1): 13, 40, 44, 55, 71, 94, 121, 146, 172, 174, 196, 213, 229, 241, 311, 317, 340, 358, 374, 395, 402, 426, 442, 471, 485, 492, 512, 533, 562, 616, 631, 646, 648, 658, 681, 696, 766, 770, 810, 819, 823, 834, 842, 845, 862, 889, 896, 903, 903, 926, 937, 961, 975, 981, 989, 993, 1003, 1018, 1044, 1060, 1069, 1098, 1140, 1151, 1159, 1167, 1187, 1191, 1206, 1217, 1232, 1249, 1251, 1260, 1276, 1287, 1292, 1301, 1307, 1321, 1328, 1334, 1334, 1346, 1359, 1372, 1387, 1415, 1440, 1453, 1484, 1492, 1496, 1498, 1509, 1514, 1544, 1616, 1638, 1680, 1684, 1694, 2504, 2988, 3003, 3038, 3045, 3052, 3065, 3073, 3087, 3100, 3105, 3113, 3128, 3156, 3165, 3169, 3187, 3189, 3440, 3556, 3598
Zero-point energy: 941 kJ/mol
Entropy at 298.15 K (vibrations below 60 cm^-1 counted as 60): 598.5 J/(mol K)
Rotational constants (GHz): 0.716, 0.095, 0.087

43
C18H21N3S
N -6.716 -0.484 2.682
N -6.741 0.308 1.519
C -5.542 0.723 0.939
C -5.604 1.812 0.023
C -4.486 2.251 -0.624
C -3.228 1.628 -0.405
C -2.056 2.052 -1.061
C -0.835 1.445 -0.854
S 0.525 2.092 -1.763
C -0.759 0.350 0.062
C 0.446 -0.413 0.403
N 1.621 -0.212 -0.050
C 2.673 -1.080 0.409
C 3.915 -0.403 1.031
C 4.819 -1.391 0.247
C 5.932 -0.819 -0.644
C 5.390 -0.972 -2.075
C 3.873 -0.861 -1.910
C 3.597 -1.702 -0.663
C -1.913 -0.064 0.707
C -3.165 0.545 0.502
C -4.337 0.105 1.172
H -6.568 -1.446 2.408
H -5.938 -0.209 3.277
H -7.418 1.046 1.615
H -6.560 2.287 -0.157
H -4.549 3.081 -1.315
H -2.120 2.882 -1.754
H 1.429 1.234 -1.242
H 0.269 -1.224 1.120
H 2.284 -1.860 1.074
H 3.975 -0.403 2.117
H 4.024 0.617 0.665
H 5.144 -2.227 0.863
H 6.097 0.235 -0.412
H 6.882 -1.333 -0.509
H 5.800 -0.238 -2.768
H 5.641 -1.964 -2.458
H 3.599 0.180 -1.728
H 3.313 -1.197 -2.781
H 3.399 -2.744 -0.916
H -1.847 -0.895 1.400
H -4.263 -0.732 1.853